Geometry and vibrations, calculated (isolated molecules, Å, at the energy minimum):

N#CCC1C=CC=CC=C1, C9H9N

19
N#CCC1C=CC=CC=C1 C9H9N
C 1.01 -0.73 -2.66
C -1.28 -1.06 1.01
H 2.02 -1.71 -1.12
H -1.53 -0.30 3.02
H 0.29 1.61 -1.44
C 1.65 -0.70 -1.34
N 0.49 -0.75 -3.69
C -0.43 1.82 0.54
C -1.16 -0.04 2.03
H 2.51 -0.04 -1.39
C 0.17 1.15 -0.46
H 1.24 -0.25 0.70
H -0.87 1.93 2.65
H -2.07 -1.79 1.14
C 0.69 -0.24 -0.24
C -0.50 -1.14 -0.09
H -0.71 2.85 0.38
H -0.73 -1.86 -0.87
C -0.78 1.25 1.82

Frequencies (harmonic, cm-1): 70, 90, 166, 252, 320, 324, 358, 371, 422, 441, 602, 614, 710, 718, 755, 819, 866, 882, 900, 940, 967, 978, 999, 1020, 1030, 1103, 1123, 1208, 1213, 1233, 1269, 1298, 1315, 1362, 1395, 1440, 1478, 1480, 1582, 1656, 1666, 2296, 3015, 3066, 3113, 3153, 3157, 3161, 3173, 3179, 3184
Zero-point energy: 406.3 kJ/mol
Entropy at 298.15 K (vibrations below 60 cm^-1 counted as 60): 384.4 J/(mol K)
Rotational constants (GHz): 2.951, 0.898, 0.789

CC(=O)N[C@H]1CC[C@H](NC(=O)CCCc2ccccc2)[C@H]2CC[C@H]21, C20H28N2O2

52
CC(=O)N[C@H]1CC[C@H](NC(=O)CCCc2ccccc2)[C@H]2CC[C@H]21 C20H28N2O2
H -1.58 1.04 3.09
H -2.35 -2.49 -4.27
C 0.21 -1.32 -3.92
H -3.23 -1.11 -3.62
H -0.12 -2.73 -5.51
C 0.86 1.51 1.69
C -1.16 -0.70 -4.02
C -2.04 -1.07 -1.15
H -1.20 0.20 -3.41
C -0.85 -0.79 2.23
H -2.93 -2.83 -1.90
C 1.12 -0.87 -2.97
C 0.46 0.55 0.54
H -1.35 -0.39 -5.05
H -0.40 -1.94 -0.31
H -0.84 -0.04 4.27
H -1.76 -1.37 2.38
C 0.57 -2.38 -4.76
O 1.27 1.01 5.81
H 1.22 -0.15 0.21
H 0.85 -0.05 -2.32
H 1.10 2.11 -0.87
C 0.05 2.62 0.98
H -0.99 2.64 1.30
C 1.02 3.37 6.11
H 1.92 1.75 1.59
N -1.07 -1.20 -0.20
H 0.37 3.12 3.65
N 0.66 2.22 4.00
C -2.09 -2.19 -2.17
C 1.82 -2.98 -4.64
H 0.48 3.22 7.04
H -1.19 -2.80 -2.12
C -0.76 0.34 3.25
C 2.38 -1.47 -2.85
H 0.59 4.22 5.57
O -2.82 -0.14 -1.18
H -0.64 1.77 -1.01
H 1.36 0.38 3.43
H 3.70 -2.99 -3.59
H -1.69 0.48 0.75
C -2.28 -1.65 -3.58
H 2.09 -3.79 -5.30
C 0.57 1.08 3.11
H 0.45 3.63 1.00
H 2.06 3.60 6.36
H -0.00 -1.48 2.36
C 2.73 -2.53 -3.68
H 3.08 -1.11 -2.11
C 0.21 1.81 -0.33
C 0.99 2.09 5.31
C -0.84 -0.20 0.83

Frequencies (harmonic, cm-1): 14, 20, 28, 31, 36, 43, 50, 54, 77, 88, 105, 131, 179, 180, 212, 231, 250, 266, 286, 306, 336, 358, 360, 397, 404, 413, 420, 437, 467, 493, 496, 514, 559, 572, 583, 615, 629, 636, 674, 694, 696, 714, 758, 771, 781, 818, 835, 862, 887, 899, 912, 916, 931, 942, 954, 958, 972, 988, 1005, 1006, 1008, 1015, 1016, 1023, 1027, 1050, 1052, 1059, 1075, 1089, 1105, 1121, 1138, 1156, 1160, 1171, 1181, 1187, 1193, 1199, 1209, 1223, 1233, 1238, 1251, 1258, 1267, 1269, 1277, 1283, 1295, 1324, 1329, 1335, 1350, 1355, 1362, 1373, 1383, 1384, 1391, 1404, 1406, 1416, 1418, 1473, 1479, 1484, 1486, 1487, 1495, 1495, 1501, 1501, 1508, 1533, 1543, 1553, 1631, 1653, 1734, 1742, 3013, 3027, 3039, 3041, 3042, 3050, 3050, 3056, 3058, 3061, 3063, 3076, 3087, 3090, 3091, 3101, 3108, 3113, 3127, 3137, 3152, 3166, 3171, 3184, 3190, 3204, 3629, 3644
Zero-point energy: 1192.5 kJ/mol
Entropy at 298.15 K (vibrations below 60 cm^-1 counted as 60): 680.3 J/(mol K)
Rotational constants (GHz): 0.499, 0.105, 0.097

NC(=O)CSCC(N)=O, C4H8N2O2S

17
NC(=O)CSCC(N)=O C4H8N2O2S
H 0.53 -0.23 2.64
N -1.10 -1.89 0.34
H 0.96 2.79 -1.16
N 0.03 2.44 -1.31
S 1.65 0.23 0.65
C 0.97 0.22 -1.03
C -0.23 1.13 -1.14
O 0.28 -2.66 1.96
C 0.20 -0.30 1.61
H 1.79 0.56 -1.67
C -0.19 -1.74 1.33
H -0.62 0.39 1.44
H -0.74 3.08 -1.23
H -1.39 -2.83 0.11
H -1.44 -1.10 -0.19
H 0.68 -0.79 -1.32
O -1.37 0.69 -1.05

Frequencies (harmonic, cm-1): 32, 57, 131, 143, 157, 213, 280, 375, 426, 430, 437, 532, 538, 565, 637, 680, 731, 799, 821, 868, 886, 889, 950, 1093, 1121, 1172, 1195, 1252, 1269, 1386, 1403, 1462, 1474, 1636, 1651, 1745, 1768, 3073, 3080, 3147, 3148, 3505, 3597, 3695, 3730
Zero-point energy: 348.0 kJ/mol
Entropy at 298.15 K (vibrations below 60 cm^-1 counted as 60): 413.7 J/(mol K)
Rotational constants (GHz): 2.340, 0.971, 0.770